Calculated tautomers (isolated molecules, 298.15 K, ±0.4 to 0.9 kcal/mol):

| tautomer A | tautomer B | ΔH (A to B) (kcal/mol) | ΔG (A to B) (kcal/mol) |
| --- | --- | --- | --- |
| C=C(O)C(C)(C)CN | CC(=O)C(C)(C)CN | -9.7 | -10.9 |
| O=NCc1cc(CCO)cc2ncc3nnncc3c12 | OCCc1cc(C=NO)c2c(c1)ncc1nnncc12 | -17.6 | -17.4 |
| OCC=c1cc(C=NO)c2c(c1)NC=c1nnncc1=2 | OCCc1cc(C=NO)c2c(c1)ncc1nnncc12 | -35.7 | -35.3 |
| O=NC=c1cc(CCO)cc2c1=c1cnnnc1=CN2 | OCCc1cc(C=NO)c2c(c1)ncc1nnncc12 | -43.3 | -43.1 |
| OCCc1cc2c(c(=C=NO)c1)=c1cnnnc1=CN2 | OCCc1cc(C=NO)c2c(c1)ncc1nnncc12 | -53.6 | -52.1 |
| C=C1N=CC=C(CC)N1 | CCc1ccnc(C)n1 | -24.3 | -24.7 |
| CC=C1C=CNC(C)=N1 | CCc1ccnc(C)n1 | -17.7 | -17.3 |
| C=C1N=C(CC)C=CN1 | CCc1ccnc(C)n1 | -24.0 | -24.3 |
| C=C(O)Oc1cccc(C)c1OC | COc1c(C)cccc1OC(C)=O | -24.1 | -24.6 |
| COC(=O)C=C(O)NCO | COC(=O)CC(=O)NCO | -9.8 | -10.0 |
| COC(O)=CC(=O)NCO | COC(=O)CC(=O)NCO | -13.4 | -13.6 |
| COC(=O)CC(O)=NCO | COC(=O)CC(=O)NCO | -15.6 | -15.5 |
| COC(O)=CC(O)=NCO | COC(=O)CC(=O)NCO | -25.2 | -26.6 |
| N#CC1CCCCC1=C(O)O | N#CC1CCCCC1C(=O)O | -24.3 | -24.1 |